## Isomers (calculated, isolated molecules, 298.15 K)

### C7H15NO (±0.19 kcal/mol)

| isomer | enthalpy above the lowest of these (kcal/mol) |
| --- | --- |
| CC(C)[C@H]1C[C@H](N)CO1 | 0.0 |
| CC(C)[C@H]1C[C@@H](N)CO1 | 0.1 |

### C16H19NO3 (±0.3 kcal/mol)

| isomer | enthalpy above the lowest of these (kcal/mol) |
| --- | --- |
| COC(=O)N1CCC[C@H]1/C=C\[C@@H]1Cc2ccccc2O1 | 0.0 |
| COC(=O)N1CCC[C@H]1/C=C/[C@@H]1Cc2ccccc2O1 | 0.2 |
| COC(=O)N1CCC[C@H]1/C=C/[C@H]1Cc2ccccc2O1 | 0.3 |
| COC(=O)N1CCC[C@H]1/C=C\[C@H]1Cc2ccccc2O1 | 0.9 |

### C11H12O4S (±0.3 kcal/mol)

| isomer | enthalpy above the lowest of these (kcal/mol) |
| --- | --- |
| C[S@](=O)COC(=O)/C=C/Oc1ccccc1 | 0.0 |
| C[S@](=O)COC(=O)/C=C\Oc1ccccc1 | 3.3 |

### C10H12BNO4 (±0.3 kcal/mol)

| isomer | enthalpy above the lowest of these (kcal/mol) |
| --- | --- |
| COc1ccc([C@H]2C(=O)N[C@H]2B(O)O)cc1 | 0.0 |
| COc1ccc([C@H]2C(=O)N[C@@H]2B(O)O)cc1 | 0.2 |

### C18H24N2O2S2 (±0.3 kcal/mol)

| isomer | enthalpy above the lowest of these (kcal/mol) |
| --- | --- |
| C#CCCNc1ccccc1S(=O)(=O)NCS[C@]12CCC[C@H]1CC2 | 0.0 |
| C#CCCNc1ccccc1S(=O)(=O)NCS[C@]12CCC[C@@H]1CC2 | 23.8 |

### C6H12N2O2 (±0.5 kcal/mol)

| isomer | enthalpy above the lowest of these (kcal/mol) |
| --- | --- |
| NCC[C@H](CC=O)C(N)=O | 0.0 |
| CC[C@H](N)C(=O)NCC=O | 2.3 |
| NC[C@H]1CN(C=O)CCO1 | 12.9 |
| CN(C)CNC(=O)CC=O | 14.1 |
| C=C[C@H](N)C(=O)NCOC | 22.8 |
| NCCNC(=O)C[C@H]1CO1 | 25.7 |